Conformers of CS[C@H]1CC[C@H]([S@@](C)=O)CC1, calculated (isolated molecules, atoms numbered as in the SMILES, hydrogens last, from a machine-learned potential, ±0.1 kcal/mol):

conformer: shape, energy above the lowest (kcal/mol)
- 1: C1-S2-C3-C4 170°; C5-C6-S7-C8 73°; S2 on C3 equatorial; S7 on C6 equatorial, 0.00
- 2: C1-S2-C3-C4 68°; C5-C6-S7-C8 175°; S2 on C3 equatorial; S7 on C6 equatorial, 0.07
- 3: C1-S2-C3-C4 169°; C5-C6-S7-C8 175°; S2 on C3 equatorial; S7 on C6 equatorial, 0.08
- 4: C1-S2-C3-C4 68°; C5-C6-S7-C8 72°; S2 on C3 equatorial; S7 on C6 equatorial, 0.08
- 5: C1-S2-C3-C4 -68°; C5-C6-S7-C8 72°; S2 on C3 equatorial; S7 on C6 equatorial, 0.62